Tautomeric equilibria (computed, isolated molecules, 298.15 K, from a machine-learned potential, ±2 kJ/mol)

tautomer A: tautomer B, ΔH (A to B) (kJ/mol), ΔG (A to B) (kJ/mol)
CN(C[N+](=O)[O-])C(=O)CCc1ccccc1: CN(C[N+](=O)[O-])C(O)=CCc1ccccc1, 92, 92
CN(C[N+](=O)[O-])C(=O)CCc1ccccc1: CN(C=[N+]([O-])O)C(O)=CCc1ccccc1, 144, 145
CN(C[N+](=O)[O-])C(=O)CCc1ccccc1: CN(C=[N+]([O-])O)C(=O)CCc1ccccc1, 57, 57
CN(C[N+](=O)[O-])C(=O)CN: CN(C[N+](=O)[O-])C(O)=CN, 94, 95
CN(C[N+](=O)[O-])C(=O)CN: CN(C=[N+]([O-])O)C(O)=CN, 133, 135
CN(C[N+](=O)[O-])C(=O)CN: CN(C=[N+]([O-])O)C(=O)CN, 61, 59
CN(C[N+](=O)[O-])C(=O)CN: CN(C[N+](=O)[O-])C(O)C=N, 89, 92
CN(C[N+](=O)[O-])C(=O)CS(C)(=O)=O: CN(C[N+](=O)[O-])C(O)=CS(C)(=O)=O, 47, 50
CN(C[N+](=O)[O-])C(=O)CS(C)(=O)=O: CN(C=[N+]([O-])O)C(=O)CS(C)(=O)=O, 55, 53
CN(C[N+](=O)[O-])C(=O)CS(C)(=O)=O: CN(C=[N+]([O-])O)C(O)=CS(C)(=O)=O, 105, 107
CN(C[N+](=O)[O-])C(=O)C[N+](=O)[O-]: CN(C=[N+]([O-])O)C(O)=C=[N+]([O-])O, 274, 277
CN(C[N+](=O)[O-])C(=O)C[N+](=O)[O-]: CN(C=[N+]([O-])O)C(O)=C[N+](=O)[O-], 80, 84
CN(C[N+](=O)[O-])C(=O)C[N+](=O)[O-]: CN(C[N+](=O)[O-])C(O)=C[N+](=O)[O-], 21, 27
CN(C[N+](=O)[O-])C(=O)C[N+](=O)[O-]: CN(C[N+](=O)[O-])C(O)=C=[N+]([O-])O, 213, 214
CN(C[N+](=O)[O-])C(=O)Cc1ccccc1: CN(C=[N+]([O-])O)C(O)=Cc1ccccc1, 138, 137
CN(C[N+](=O)[O-])C(=O)Cc1ccccc1: CN(C[N+](=O)[O-])C(O)=Cc1ccccc1, 79, 80
CN(C[N+](=O)[O-])C(=O)Cc1ccccc1: CN(C=[N+]([O-])O)C(=O)Cc1ccccc1, 58, 55
CN(C[SiH3])C(=O)CS(C)=O: CN(C[SiH3])C(O)=CS(C)=O, 60, 62
CN(C[Si](C)(C)C)C(=O)CN: CN(C[Si](C)(C)C)C(O)C=N, 89, 95
CN(C[Si](C)(C)C)C(=O)CN: CN(C[Si](C)(C)C)C(O)=CN, 99, 104
CN(Cc1ccc(Cl)cc1)C(=O)CBr: CN(Cc1ccc(Cl)cc1)C(O)=CBr, 86, 88